## Calculated deprotonation enthalpies (isolated molecules, 298.15 K, ±0.5 kcal/mol)

### N#CCCCC(=O)O

| ion formed | atom | deprotonation enthalpy (kcal/mol) |
| --- | --- | --- |
| N#CCCCC(=O)[O-] | O | 336.1 |
| N#CCC[CH-]C(=O)O | C | 357.2 |
| N#C[CH-]CCC(=O)O | C | 369.8 |

### COC(=O)c1ncc(OC(C)=O)cn1

| ion formed | atom | deprotonation enthalpy (kcal/mol) |
| --- | --- | --- |
| [CH2-]C(=O)Oc1cnc(C(=O)OC)nc1 | C | 348.8 |

### C#CCC(O)C(O)C=O

| ion formed | atom | deprotonation enthalpy (kcal/mol) |
| --- | --- | --- |
| C#CCC(O)C([O-])C=O | O | 350.2 |
| C#CCC([O-])C(O)C=O | O | 351.1 |
| C#CCC(O)[C-](O)C=O | C | 351.7 |
| [C-]#CCC(O)C(O)C=O | C | 365.1 |

### C=CCOCC=CS(C)=O

| ion formed | atom | deprotonation enthalpy (kcal/mol) |
| --- | --- | --- |
| C=CCOCC=CS([CH2-])=O | C | 372.9 |

### O=C(CCl)c1cccc(C(F)(F)F)c1

| ion formed | atom | deprotonation enthalpy (kcal/mol) |
| --- | --- | --- |
| O=C([CH-]Cl)c1cccc(C(F)(F)F)c1 | C | 344.5 |